Relaxed molecules: calculated positions (pm); atoms in the order of the SMILES, hydrogens last

C1: at (-78.6, -112.4, 180.4)
P2: at (-186.8, 28.8, 208.2)
C3: at (-326.6, -37.0, 300.8)
O4: at (-120.3, 143.8, 272.7)
C5: at (-254.7, 67.9, 44.1)
C6: at (-147.6, 128.0, -41.2)
C7: at (-85.5, 62.9, -139.7)
C8: at (32.7, 117.0, -214.4)
C9: at (158.1, 41.4, -176.9)
C10: at (221.1, -43.7, -267.4)
C11: at (334.6, -115.4, -230.5)
C12: at (386.6, -102.4, -102.3)
C13: at (324.4, -17.4, -11.2)
C14: at (210.8, 53.5, -48.2)
H15: at (2.8, -82.7, 114.5)
H16: at (-36.8, -143.3, 276.1)
H17: at (-132.6, -195.9, 135.8)
H18: at (-291.7, -70.1, 398.6)
H19: at (-373.1, -120.7, 248.8)
H20: at (-399.8, 42.4, 314.9)
H21: at (-336.9, 138.0, 60.1)
H22: at (-295.1, -23.0, -1.0)
H23: at (-114.8, 227.6, -14.0)
H24: at (-116.4, -38.3, -164.7)
H25: at (16.8, 109.0, -322.1)
H26: at (44.8, 222.7, -190.6)
H27: at (181.2, -53.9, -367.5)
H28: at (382.3, -181.1, -301.9)
H29: at (474.7, -157.8, -73.5)
H30: at (364.3, -6.3, 88.7)
H31: at (162.2, 118.8, 23.3)

Bonds of each atom but hydrogen, with their lengths:
C1: P2 180.0, H15 108.9, H16 108.9, H17 109.0
P2: C1 180.0, C3 180.1, O4 147.7, C5 181.8
C3: P2 180.1, H18 109.0, H19 109.0, H20 108.9
O4: P2 147.7
C5: P2 181.8, C6 149.5, H21 109.2, H22 109.2
C6: C5 149.5, C7 133.4, H23 108.3
C7: C6 133.4, C8 149.9, H24 108.7
C8: C7 149.9, C9 151.2, H25 109.2, H26 109.0
C9: C8 151.2, C10 139.3, C14 139.6
C10: C9 139.3, C11 139.2, H27 108.2
C11: C10 139.2, C12 139.0, H28 108.1
C12: C11 139.0, C13 139.3, H29 108.0
C13: C12 139.3, C14 138.9, H30 108.1
C14: C9 139.6, C13 138.9, H31 108.3

Double bonds: P2=O4, C6=C7
Aromatic bonds: C9:C10, C9:C14, C10:C11, C11:C12, C12:C13, C13:C14

SMILES: CP(C)(=O)C/C=C/Cc1ccccc1


C1: at (31.0, -101.8, -203.6)
Si2: at (8.1, 15.7, -61.3)
C3: at (166.0, 108.2, -25.7)
C4: at (-132.0, 134.7, -94.9)
C5: at (-37.1, -88.4, 91.2)
O6: at (68.0, -183.9, 108.4)
C7: at (-55.2, -7.5, 216.4)
F8: at (-88.4, -93.0, 322.2)
H9: at (60.4, -48.4, -294.1)
H10: at (-61.1, -156.2, -225.2)
H11: at (108.3, -174.9, -180.2)
H12: at (201.0, 161.3, -114.3)
H13: at (152.8, 181.8, 53.8)
H14: at (244.2, 38.9, 5.3)
H15: at (-144.8, 206.4, -13.7)
H16: at (-112.7, 191.6, -186.0)
H17: at (-226.5, 82.0, -108.6)
H18: at (-131.8, -140.3, 71.1)
H19: at (48.6, -233.8, 188.1)
H20: at (37.1, 42.8, 244.9)
H21: at (-136.2, 64.7, 206.2)

Bonds of each atom but hydrogen, with their lengths:
C1: Si2 186.0, H9 109.1, H10 109.1, H11 108.9
Si2: C1 186.0, C3 186.4, C4 186.9, C5 190.1
C3: Si2 186.4, H12 109.1, H13 109.1, H14 109.0
C4: Si2 186.9, H15 109.1, H16 109.1, H17 109.1
C5: Si2 190.1, O6 143.0, C7 150.2, H18 109.8
O6: C5 143.0, H19 96.0
C7: C5 150.2, F8 140.0, H20 108.9, H21 109.0
F8: C7 140.0

SMILES: C[Si](C)(C)[C@@H](O)CF


C1: at (-252.6, -33.0, -32.6)
C2: at (-245.8, -73.3, 94.7)
C3: at (-117.4, -134.6, 147.1)
C4: at (-13.9, -23.9, 158.0)
C5: at (45.0, -7.2, 38.4)
C6: at (139.4, 94.2, -0.2)
C7: at (200.8, 122.2, -118.8)
C8: at (284.6, 235.7, -95.5)
C9: at (268.1, 267.9, 35.1)
O10: at (180.1, 183.4, 94.8)
C11: at (-12.4, -106.6, -61.0)
C12: at (-137.2, -47.0, -128.6)
C13: at (-56.8, -218.7, 33.8)
H14: at (-343.4, 12.7, -70.3)
H15: at (-329.8, -59.5, 161.6)
H16: at (-133.9, -189.5, 239.5)
H17: at (0.2, 39.0, 244.6)
H18: at (187.5, 68.3, -211.1)
H19: at (348.4, 285.9, -165.9)
H20: at (309.6, 344.5, 97.9)
H21: at (60.1, -138.9, -135.8)
H22: at (-167.4, -111.0, -212.1)
H23: at (-113.7, 50.7, -171.8)
H24: at (-129.0, -286.8, -11.2)
H25: at (29.5, -274.8, 69.4)

Bonds of each atom but hydrogen, with their lengths:
C1: C2 133.7, C12 150.8, H14 108.4
C2: C1 133.7, C3 151.6, H15 108.3
C3: C2 151.6, C4 151.9, C13 153.6, H16 108.7
C4: C3 151.9, C5 134.4, H17 108.0
C5: C4 134.4, C6 143.8, C11 151.8
C6: C5 143.8, C7 136.5, O10 136.5
C7: C6 136.5, C8 143.0, H18 107.7
C8: C7 143.0, C9 135.5, H19 107.5
C9: C8 135.5, O10 135.8, H20 107.4
O10: C6 136.5, C9 135.8
C11: C5 151.8, C12 153.9, C13 153.4, H21 109.1
C12: C1 150.8, C11 153.9, H22 109.5, H23 109.4
C13: C3 153.6, C11 153.4, H24 109.0, H25 108.9

Double bonds: C1=C2, C4=C5
Aromatic bonds: C6:C7, C6:O10, C7:C8, C8:C9, C9:O10

SMILES: C1=C[C@@H]2C=C(c3ccco3)[C@H](C1)C2


C1: at (-315.2, -80.6, -309.0)
S2: at (-158.1, 3.3, -331.4)
O3: at (-186.7, 148.9, -325.7)
C4: at (-79.5, -41.7, -173.3)
C5: at (63.3, 12.1, -180.1)
C6: at (139.1, -15.0, -50.8)
C7: at (65.8, 44.5, 69.7)
C8: at (140.9, 24.0, 197.6)
C9: at (195.2, 119.1, 279.4)
C10: at (260.6, 64.6, 393.5)
C11: at (254.8, -71.6, 396.5)
S12: at (170.1, -133.8, 261.1)
C13: at (-76.5, -11.2, 76.2)
C14: at (-153.6, 14.8, -52.9)
H15: at (-368.1, -37.2, -224.5)
H16: at (-371.8, -63.7, -400.3)
H17: at (-298.3, -187.2, -295.0)
H18: at (-78.2, -151.1, -171.3)
H19: at (115.7, -32.1, -265.1)
H20: at (58.1, 120.0, -197.8)
H21: at (150.0, -122.8, -35.9)
H22: at (239.9, 26.5, -56.7)
H23: at (59.2, 152.8, 55.0)
H24: at (188.1, 224.7, 258.3)
H25: at (309.5, 123.8, 469.4)
H26: at (295.5, -138.7, 470.3)
H27: at (-71.3, -118.9, 95.0)
H28: at (-129.4, 33.0, 160.8)
H29: at (-253.3, -28.5, -44.6)
H30: at (-166.1, 122.2, -68.4)

Bonds of each atom but hydrogen, with their lengths:
C1: S2 179.5, H15 108.7, H16 108.7, H17 108.8
S2: C1 179.5, O3 148.5, C4 182.2
O3: S2 148.5
C4: S2 182.2, C5 152.7, C14 152.2, H18 109.4
C5: C4 152.7, C6 152.3, H19 109.2, H20 109.5
C6: C5 152.3, C7 153.1, H21 109.4, H22 109.2
C7: C6 153.1, C8 149.7, C13 153.0, H23 109.5
C8: C7 149.7, C9 136.7, S12 172.6
C9: C8 136.7, C10 142.4, H24 107.9
C10: C9 142.4, C11 136.4, H25 108.0
C11: C10 136.4, S12 171.4, H26 107.7
S12: C8 172.6, C11 171.4
C13: C7 153.0, C14 152.6, H27 109.5, H28 109.1
C14: C4 152.2, C13 152.6, H29 109.0, H30 109.2

Double bond: S2=O3
Aromatic bonds: C8:C9, C8:S12, C9:C10, C10:C11, C11:S12

SMILES: C[S@@](=O)[C@H]1CC[C@H](c2cccs2)CC1


C1: at (261.7, -50.7, 51.3)
P2: at (112.7, 40.0, 109.1)
C3: at (39.8, -87.0, 220.0)
C4: at (6.4, 12.1, -38.0)
C5: at (26.4, 100.6, -163.9)
C6: at (-127.4, 105.3, -179.8)
C7: at (-138.1, 66.2, -32.0)
N8: at (-241.9, -34.1, 5.4)
O9: at (-257.4, -129.7, -69.1)
O10: at (-302.5, -15.9, 110.0)
H11: at (237.1, -151.4, 17.5)
H12: at (308.4, 4.0, -30.4)
H13: at (333.9, -57.2, 132.6)
H14: at (100.5, -95.2, 310.0)
H15: at (34.3, -184.9, 171.9)
H16: at (-60.5, -56.4, 249.8)
H17: at (3.2, -93.4, -66.5)
H18: at (83.7, 57.7, -245.5)
H19: at (67.5, 197.9, -137.6)
H20: at (-163.2, 23.7, -242.1)
H21: at (-173.9, 198.9, -209.2)
H22: at (-150.7, 149.5, 36.5)

Bonds of each atom but hydrogen, with their lengths:
C1: P2 183.8, H11 109.0, H12 108.8, H13 108.9
P2: C1 183.8, C3 183.7, C4 183.6
C3: P2 183.7, H14 108.9, H15 109.2, H16 109.0
C4: P2 183.6, C5 155.2, C7 154.4, H17 109.3
C5: C4 155.2, C6 154.7, H18 108.5, H19 108.8
C6: C5 154.7, C7 153.3, H20 108.7, H21 108.6
C7: C4 154.4, C6 153.3, N8 149.1, H22 108.6
N8: C7 149.1, O9 122.2, O10 122.2
O9: N8 122.2
O10: N8 122.2

Double bond: N8=O9

SMILES: CP(C)[C@@H]1CC[C@H]1[N+](=O)[O-]


O1: at (231.8, 210.1, -406.9)
C2: at (152.0, 123.2, -380.2)
C3: at (107.2, 89.9, -243.5)
C4: at (156.3, 159.5, -133.2)
C5: at (112.7, 126.1, -6.0)
C6: at (19.9, 23.4, 14.2)
C7: at (-26.4, -11.3, 152.1)
C8: at (-178.1, -14.8, 184.0)
C9: at (-150.6, -133.2, 279.3)
C10: at (-19.5, -158.1, 201.7)
C11: at (-28.6, -45.5, -97.2)
C12: at (14.7, -12.6, -224.9)
H13: at (106.9, 61.6, -460.1)
H14: at (228.1, 238.7, -149.1)
H15: at (150.7, 180.0, 79.9)
H16: at (23.8, 53.1, 224.4)
H17: at (-234.8, -46.9, 96.8)
H18: at (-223.0, 75.6, 224.5)
H19: at (-223.6, -213.5, 283.2)
H20: at (-130.3, -98.3, 380.5)
H21: at (69.2, -188.0, 257.1)
H22: at (-35.1, -227.3, 119.1)
H23: at (-100.4, -125.4, -84.2)
H24: at (-23.3, -66.4, -310.9)

Bonds of each atom but hydrogen, with their lengths:
O1: C2 121.0
C2: O1 121.0, C3 147.7, H13 110.5
C3: C2 147.7, C4 139.4, C12 139.3
C4: C3 139.4, C5 138.6, H14 108.1
C5: C4 138.6, C6 139.9, H15 108.3
C6: C5 139.9, C7 149.5, C11 139.7
C7: C6 149.5, C8 155.1, C10 155.1, H16 109.1
C8: C7 155.1, C9 154.5, H17 108.9, H18 108.8
C9: C8 154.5, C10 154.4, H19 108.6, H20 109.0
C10: C7 155.1, C9 154.4, H21 108.8, H22 108.9
C11: C6 139.7, C12 138.8, H23 108.2
C12: C3 139.3, C11 138.8, H24 108.3

Double bond: O1=C2
Aromatic bonds: C3:C4, C3:C12, C4:C5, C5:C6, C6:C11, C11:C12

SMILES: O=Cc1ccc(C2CCC2)cc1


C1: at (417.7, 291.9, 63.0)
C2: at (289.7, 213.9, 74.2)
C3: at (225.3, 164.5, -38.7)
C4: at (107.8, 90.5, -28.3)
C5: at (51.6, 64.2, 96.1)
C6: at (-76.3, -16.9, 111.9)
C7: at (-170.3, 61.3, 201.4)
O8: at (-201.5, 28.5, 313.1)
C9: at (-146.4, -44.8, -17.5)
C10: at (-172.2, -167.4, -63.6)
C11: at (-242.0, -195.9, -189.9)
C12: at (-331.0, -317.5, -198.6)
C13: at (-199.9, -316.3, -270.9)
C14: at (115.8, 113.7, 209.9)
C15: at (233.0, 187.2, 198.9)
H16: at (503.7, 228.4, 85.0)
H17: at (430.6, 331.7, -37.4)
H18: at (419.3, 374.9, 133.3)
H19: at (267.2, 184.1, -136.7)
H20: at (60.5, 52.5, -117.8)
H21: at (-54.1, -110.7, 163.1)
H22: at (-209.5, 154.6, 156.6)
H23: at (-178.8, 41.4, -75.2)
H24: at (-139.7, -253.5, -5.9)
H25: at (-273.8, -109.0, -245.8)
H26: at (-421.3, -308.7, -256.9)
H27: at (-339.5, -378.6, -110.0)
H28: at (-200.8, -306.9, -378.3)
H29: at (-119.7, -376.6, -230.9)
H30: at (73.8, 94.4, 307.8)
H31: at (280.9, 224.8, 288.4)

Bonds of each atom but hydrogen, with their lengths:
C1: C2 150.3, H16 109.1, H17 108.8, H18 108.8
C2: C1 150.3, C3 139.0, C15 139.6
C3: C2 139.0, C4 139.2, H19 108.4
C4: C3 139.2, C5 139.0, H20 108.1
C5: C4 139.0, C6 152.3, C14 139.7
C6: C5 152.3, C7 151.5, C9 149.8, H21 109.1
C7: C6 151.5, O8 120.5, H22 110.7
O8: C7 120.5
C9: C6 149.8, C10 133.5, H23 108.7
C10: C9 133.5, C11 147.1, H24 108.6
C11: C10 147.1, C12 150.9, C13 151.1, H25 108.1
C12: C11 150.9, C13 149.7, H26 107.8, H27 108.0
C13: C11 151.1, C12 149.7, H28 107.8, H29 108.0
C14: C5 139.7, C15 138.8, H30 108.3
C15: C2 139.6, C14 138.8, H31 108.3

Double bonds: C7=O8, C9=C10
Aromatic bonds: C2:C3, C2:C15, C3:C4, C4:C5, C5:C14, C14:C15

SMILES: Cc1ccc([C@@H](C=O)/C=C/C2CC2)cc1